**Calculated enthalpies of isomers (isolated molecules, 298.15 K)**

C15H14FN (±1.1 kJ/mol)

isomer,ΔH relative to the lowest isomer listed (kJ/mol)
Fc1ccc([C@H]2N[C@@H]2Cc2ccccc2)cc1,0
Fc1ccc([C@H]2N[C@H]2Cc2ccccc2)cc1,7

C7H16O2Si (±1.9 kJ/mol)

isomer,ΔH relative to the lowest isomer listed (kJ/mol)
CC1([Si](C)(C)C)OCCO1,0
C[Si](C)(C)[C@H]1O[C@@H]1CCO,61

C5H10FOP (±1.5 kJ/mol)

isomer,ΔH relative to the lowest isomer listed (kJ/mol)
CP(C)C[C@H](F)C=O,0
CC(=O)CC[P@H]CF,6

C13H11NO3 (±3 kJ/mol)

isomer,ΔH relative to the lowest isomer listed (kJ/mol)
O=C(O)N(Oc1ccccc1)c1ccccc1,0
O=[N+]([O-])c1ccc(Cc2cccc(O)c2)cc1,128
O=[N+]([O-])c1ccc([C@H](O)c2ccccc2)cc1,145
O=[N+]([O-])COc1cccc(-c2ccccc2)c1,169
O=[N+]([O-])c1cccc(OCc2ccccc2)c1,175
O=[N+]([O-])c1cccc(COc2ccccc2)c1,178

C8H8N4 (±0.9 kJ/mol)

isomer,ΔH relative to the lowest isomer listed (kJ/mol)
C(=N\c1cn[nH]c1)/c1cc[nH]c1,0
C(=N/c1cn[nH]c1)/c1cc[nH]c1,17

C7H11NO2S (±0.9 kJ/mol)

isomer,ΔH relative to the lowest isomer listed (kJ/mol)
N[C@H](O)[C@@H](O)Cc1cccs1,0
N[C@H](O)[C@H](O)Cc1cccs1,2

C5H10S2 (±1.4 kJ/mol)

isomer,ΔH relative to the lowest isomer listed (kJ/mol)
C1CCSSCC1,0
CS[C@H]1CCCS1,16
C1CSCCSC1,22
CSC1(C)CSC1,72

C7H12O2 (±0.8 kJ/mol)

isomer,ΔH relative to the lowest isomer listed (kJ/mol)
CC(=O)[C@H]1C[C@H]1CCO,0
CC(=O)[C@H]1C[C@@H]1CCO,1